Computed enthalpies of isomers of C8H16O2 (isolated molecules, 298.15 K, from a machine-learned potential, ±0.5 kcal/mol)

isomer	relative enthalpy (kcal/mol)
CCC[C@H](CO)CC(C)=O	0.0
CO[C@H]1CCCCCCO1	17.1
C=CCCOCOCCC	30.8